Interaction energies (calculated, isolated molecules, molecules kept rigid in the shapes that they have in contact, zero with the same shapes far apart, machine-learned potential, ±0.1 kcal/mol)

**CO[C@@H]1CN1 and furan, c1ccoc1, N···H**

distance (Å): energy (kcal/mol)
- 1.97: -1.7
- 2.17: -3.4
- 2.37: -3.8
- 2.57: -3.6
- 2.77: -3.2
- 3.07: -2.4
- 3.37: -1.8
- 3.87: -1.1
- 4.37: -0.7
- 5.37: -0.3
- 6.37: -0.1
- 8.37: 0.0

**C#C[C@@H](C)O and dimethylamine, CNC, H···N**

- 1.45: -3.0
- 1.65: -8.6
- 1.85: -9.8
- 2.05: -9.2
- 2.25: -7.9
- 2.55: -5.9
- 2.85: -4.2
- 3.35: -2.4
- 3.85: -1.4
- 4.85: -0.6
- 5.85: -0.2
- 7.85: -0.1

**NC(=O)NC=O and acetamide, CC(N)=O, H···O**

- 1.37: -6.1
- 1.57: -16.3
- 1.77: -18.4
- 1.97: -17.3
- 2.17: -15.0
- 2.47: -11.5
- 2.77: -8.6
- 3.27: -5.3
- 3.77: -3.5
- 4.77: -1.7
- 5.77: -0.9
- 7.77: -0.4

**N#C[SiH2]CCO and dimethyl sulfide, CSC, H···S**

- 1.93: -4.9
- 2.13: -8.2
- 2.33: -9.0
- 2.53: -8.5
- 2.73: -7.6
- 3.03: -6.0
- 3.33: -4.6
- 3.83: -2.9
- 4.33: -1.9
- 5.33: -0.8
- 6.33: -0.4
- 8.33: -0.1